Bond lengths and angles, computed (gas phase, atoms numbered as in the SMILES, hydrogens last):

**CC(=O)NS(=O)(=O)c1nocc1N(C)[C@H]1CC[C@@H](Br)C1**

bond: length (Å)
C1-C2: 1.498
C2=O3: 1.206
C2-N4: 1.411
N4-S5: 1.635
S5=O6: 1.421
S5=O7: 1.416
S5-C8: 1.761
C8:N9: 1.308
N9:O10: 1.381
O10:C11: 1.348
C11:C12: 1.360
C12-N13: 1.405
N13-C14: 1.468
N13-C15: 1.467
C15-C16: 1.542
C16-C17: 1.526
C17-C18: 1.518
C18-Br19: 1.960
C18-C20: 1.524
C12:C8: 1.429
C20-C15: 1.547

angle: value (degrees)
C1-C2-O3: 124.1
C1-C2-N4: 118.3
O3-C2-N4: 117.6
C2-N4-S5: 130.1
N4-S5-O6: 105.5
N4-S5-O7: 109.2
N4-S5-C8: 102.8
O6-S5-O7: 122.5
O6-S5-C8: 107.0
O7-S5-C8: 108.1
S5-C8-N9: 119.7
S5-C8-C12: 127.3
N9-C8-C12: 112.9
C8-N9-O10: 105.2

**CC(=O)[C@H]1C[C@H](P(C)C)CC[C@H]2CCO[C@@H]3NCNC[C@@]231**

bond: length (Å)
C1-C2: 1.504
C2=O3: 1.216
C2-C4: 1.535
C4-C5: 1.539
C5-C6: 1.539
C6-P7: 1.863
P7-C8: 1.838
P7-C9: 1.838
C6-C10: 1.536
C10-C11: 1.538
C11-C12: 1.525
C12-C13: 1.527
C13-C14: 1.534
C14-O15: 1.436
O15-C16: 1.404
C16-N17: 1.439
N17-C18: 1.479
C18-N19: 1.441
N19-C20: 1.459
C20-C21: 1.542
C21-C4: 1.558
C21-C12: 1.557
C21-C16: 1.532

angle: value (degrees)
C1-C2-O3: 121.3
C1-C2-C4: 115.7
O3-C2-C4: 122.2
C2-C4-C5: 106.3
C2-C4-C21: 118.2
C5-C4-C21: 113.3
C4-C5-C6: 119.6
C5-C6-P7: 113.7
C5-C6-C10: 114.0
P7-C6-C10: 113.4
C6-P7-C8: 99.1
C6-P7-C9: 98.6
C8-P7-C9: 98.5
C6-C10-C11: 117.7

**CC(=O)[C@H]1C[C@@H](P(C)C)CC[C@H]2CCO[C@H]3NCNC[C@@]231**

bond: length (Å)
C1-C2: 1.511
C2=O3: 1.217
C2-C4: 1.539
C4-C5: 1.546
C5-C6: 1.532
C6-P7: 1.854
P7-C8: 1.838
P7-C9: 1.839
C6-C10: 1.532
C10-C11: 1.526
C11-C12: 1.536
C12-C13: 1.528
C13-C14: 1.508
C14-O15: 1.410
O15-C16: 1.414
C16-N17: 1.439
N17-C18: 1.444
C18-N19: 1.465
N19-C20: 1.459
C20-C21: 1.532
C21-C4: 1.566
C21-C12: 1.555
C21-C16: 1.567

angle: value (degrees)
C1-C2-O3: 119.4
C1-C2-C4: 119.7
O3-C2-C4: 120.2
C2-C4-C5: 106.1
C2-C4-C21: 116.3
C5-C4-C21: 117.8
C4-C5-C6: 115.7
C5-C6-P7: 109.4
C5-C6-C10: 112.1
P7-C6-C10: 109.8
C6-P7-C8: 99.8
C6-P7-C9: 99.7
C8-P7-C9: 98.1
C6-C10-C11: 112.9

**O=[N+]([O-])c1nnc(/C=N\O)cc1Cc1ccncc1**

bond: length (Å)
O1=N2: 1.226
N2-O3: 1.213
N2-C4: 1.473
C4:N5: 1.315
N5:N6: 1.323
N6:C7: 1.342
C7-C8: 1.470
C8=N9: 1.280
N9-O10: 1.394
C7:C11: 1.402
C11:C12: 1.381
C12-C13: 1.504
C13-C14: 1.511
C14:C15: 1.393
C15:C16: 1.388
C16:N17: 1.336
N17:C18: 1.333
C18:C19: 1.392
C12:C4: 1.396
C19:C14: 1.389

angle: value (degrees)
O1-N2-O3: 126.4
O1-N2-C4: 115.9
O3-N2-C4: 117.7
N2-C4-N5: 113.2
N2-C4-C12: 120.2
N5-C4-C12: 126.6
C4-N5-N6: 118.8
N5-N6-C7: 119.6
N6-C7-C8: 111.1
N6-C7-C11: 122.3
C8-C7-C11: 126.6
C7-C8-N9: 131.6
C8-N9-O10: 113.6
C7-C11-C12: 118.8

**NC(=O)[C@H]1CSCN[C@H]2CCC[C@H]21**

bond: length (Å)
N1-C2: 1.360
C2=O3: 1.218
C2-C4: 1.524
C4-C5: 1.540
C5-S6: 1.803
S6-C7: 1.833
C7-N8: 1.429
N8-C9: 1.448
C9-C10: 1.531
C10-C11: 1.523
C11-C12: 1.527
C12-C13: 1.539
C13-C4: 1.528
C13-C9: 1.576

angle: value (degrees)
N1-C2-O3: 121.4
N1-C2-C4: 114.5
O3-C2-C4: 124.0
C2-C4-C5: 111.4
C2-C4-C13: 114.4
C5-C4-C13: 113.1
C4-C5-S6: 116.4
C5-S6-C7: 101.4
S6-C7-N8: 117.6
C7-N8-C9: 117.2
N8-C9-C10: 110.2
N8-C9-C13: 121.1
C10-C9-C13: 104.5
C9-C10-C11: 104.6

**NC(=O)[C@H]1CSCN[C@H]2CCC[C@@H]21**

bond: length (Å)
N1-C2: 1.359
C2=O3: 1.218
C2-C4: 1.521
C4-C5: 1.537
C5-S6: 1.812
S6-C7: 1.843
C7-N8: 1.431
N8-C9: 1.455
C9-C10: 1.526
C10-C11: 1.522
C11-C12: 1.532
C12-C13: 1.548
C13-C4: 1.534
C13-C9: 1.554

angle: value (degrees)
N1-C2-O3: 122.5
N1-C2-C4: 115.2
O3-C2-C4: 122.3
C2-C4-C5: 112.0
C2-C4-C13: 109.7
C5-C4-C13: 114.2
C4-C5-S6: 116.5
C5-S6-C7: 98.8
S6-C7-N8: 119.2
C7-N8-C9: 116.0
N8-C9-C10: 112.0
N8-C9-C13: 115.8
C10-C9-C13: 104.4
C9-C10-C11: 103.1